Calculated conformers (isolated molecules, atoms numbered as in the SMILES, hydrogens last, machine-learned potential, ±0.004 eV)

**C#C[C@@H](OCOc1cc[nH]c1CN)[C@@]12CCC[C@@H]1N2**

{"conformer": "1", "shape": "C2-C3-O4-C5 -69°; C3-O4-C5-O6 -63°; O4-C5-O6-C7 -63°; C5-O6-C7-C8 -55°; N10-C11-C12-N13 49°; hydrogen bond N13-H···N19 2.24 Å", "relative_energy_ev": 0.000}
{"conformer": "2", "shape": "C2-C3-O4-C5 -67°; C3-O4-C5-O6 -67°; O4-C5-O6-C7 -69°; C5-O6-C7-C8 -63°; N10-C11-C12-N13 -31°", "relative_energy_ev": 0.083}
{"conformer": "3", "shape": "C2-C3-O4-C5 -148°; C3-O4-C5-O6 -67°; O4-C5-O6-C7 -68°; C5-O6-C7-C8 -3°; N10-C11-C12-N13 77°; hydrogen bond N13-H···N19 2.20 Å", "relative_energy_ev": 0.118}
{"conformer": "4", "shape": "C2-C3-O4-C5 -73°; C3-O4-C5-O6 -62°; O4-C5-O6-C7 -59°; C5-O6-C7-C8 -42°; N10-C11-C12-N13 112°; hydrogen bond N13-H···N19 2.26 Å", "relative_energy_ev": 0.139}
{"conformer": "5", "shape": "C2-C3-O4-C5 -141°; C3-O4-C5-O6 -165°; O4-C5-O6-C7 72°; C5-O6-C7-C8 86°; N10-C11-C12-N13 -44°; hydrogen bond N13-H···N19 2.20 Å", "relative_energy_ev": 0.158}

**CN[C@@H]1CC[C@@](NC(=O)[C@@H]2CCO2)(NS(=O)(=O)C2CCCCC2)C1**

{"conformer": "1", "shape": "C1-N2-C3-C4 -71°; C5-C6-N7-C8 77°; C6-N7-C8-O9 1°; N7-C8-C10-C11 103°; C5-C6-N14-S15 163°; S15 on C18 equatorial; hydrogen bond N14-H···O9 1.97 Å", "relative_energy_ev": 0.000}
{"conformer": "2", "shape": "C1-N2-C3-C4 -174°; C5-C6-N7-C8 72°; C6-N7-C8-O9 -1°; N7-C8-C10-C11 105°; C5-C6-N14-S15 159°; S15 on C18 equatorial; hydrogen bond N7-H···O13 2.12 Å; hydrogen bond N14-H···O9 2.22 Å", "relative_energy_ev": 0.057}
{"conformer": "3", "shape": "C1-N2-C3-C4 58°; C5-C6-N7-C8 62°; C6-N7-C8-O9 -2°; N7-C8-C10-C11 94°; C5-C6-N14-S15 166°; S15 on C18 equatorial; hydrogen bond N7-H···O13 2.12 Å", "relative_energy_ev": 0.073}
{"conformer": "4", "shape": "C1-N2-C3-C4 -174°; C5-C6-N7-C8 70°; C6-N7-C8-O9 0°; N7-C8-C10-C11 105°; C5-C6-N14-S15 160°; S15 on C18 axial; hydrogen bond N7-H···O13 2.13 Å; hydrogen bond N14-H···O9 2.23 Å", "relative_energy_ev": 0.130}
{"conformer": "5", "shape": "C1-N2-C3-C4 50°; C5-C6-N7-C8 64°; C6-N7-C8-O9 -11°; N7-C8-C10-C11 104°; C5-C6-N14-S15 -176°; S15 on C18 equatorial", "relative_energy_ev": 0.144}

**CN[C@@H]1CC[C@@](NC(=O)[C@H]2CCO2)(NS(=O)(=O)C2CCCCC2)C1**

{"conformer": "1", "shape": "C1-N2-C3-C4 -63°; C5-C6-N7-C8 -54°; C6-N7-C8-O9 9°; N7-C8-C10-C11 -99°; C5-C6-N14-S15 176°; S15 on C18 equatorial; hydrogen bond N7-H···O16 2.20 Å", "relative_energy_ev": 0.000}
{"conformer": "2", "shape": "C1-N2-C3-C4 -70°; C5-C6-N7-C8 77°; C6-N7-C8-O9 9°; N7-C8-C10-C11 -99°; C5-C6-N14-S15 44°; hydrogen bond N7-H···N2 2.17 Å; hydrogen bond N14-H···O9 2.00 Å", "relative_energy_ev": 0.063}
{"conformer": "3", "shape": "C1-N2-C3-C4 -73°; C5-C6-N7-C8 -179°; C6-N7-C8-O9 11°; N7-C8-C10-C11 -106°; C5-C6-N14-S15 -69°", "relative_energy_ev": 0.098}
{"conformer": "4", "shape": "C1-N2-C3-C4 -69°; C5-C6-N7-C8 43°; C6-N7-C8-O9 -8°; N7-C8-C10-C11 -113°; C5-C6-N14-S15 -88°; hydrogen bond N7-H···O13 2.05 Å", "relative_energy_ev": 0.137}
{"conformer": "5", "shape": "C1-N2-C3-C4 -172°; C5-C6-N7-C8 -158°; C6-N7-C8-O9 14°; N7-C8-C10-C11 173°; C5-C6-N14-S15 -162°; S15 on C18 equatorial", "relative_energy_ev": 0.164}

**CN[C@@H]1CC[C@](NC(=O)[C@@H]2CCO2)(NS(=O)(=O)C2CCCCC2)C1**

{"conformer": "1", "shape": "C1-N2-C3-C4 -64°; C5-C6-N7-C8 51°; C6-N7-C8-O9 10°; N7-C8-C10-C11 101°; C5-C6-N14-S15 60°; S15 on C18 equatorial; hydrogen bond N7-H···O13 2.08 Å; hydrogen bond N14-H···N2 2.06 Å", "relative_energy_ev": 0.000}
{"conformer": "2", "shape": "C1-N2-C3-C4 -65°; C5-C6-N7-C8 -170°; C6-N7-C8-O9 -10°; N7-C8-C10-C11 108°; C5-C6-N14-S15 56°; S15 on C18 equatorial; hydrogen bond N14-H···O9 2.04 Å", "relative_energy_ev": 0.093}
{"conformer": "3", "shape": "C1-N2-C3-C4 -67°; C5-C6-N7-C8 -65°; C6-N7-C8-O9 8°; N7-C8-C10-C11 -104°; C5-C6-N14-S15 -178°; S15 on C18 equatorial", "relative_energy_ev": 0.294}